Isomers, computed (isolated molecules, 298.15 K)

C14H13N3O3S (±4 kJ/mol)

| isomer | enthalpy above the lowest of these (kJ/mol) |
| --- | --- |
| Cc1ncoc1/C(C#N)=C/[C@]1(O)CCCc2sc(O)nc21 | 0.0 |
| O=C(Oc1cccc(/C=N/O)c1)c1snc2c1CCCN2 | 59.5 |
| COc1cc(C#N)c(OC)c(CN)c1C(=O)c1ccsn1 | 89.0 |
| O=S(=O)(c1onc2ccccc12)[C@H]1CCc2cn[nH]c2C1 | 174.8 |

C12H20O (±1 kJ/mol)

| isomer | enthalpy above the lowest of these (kJ/mol) |
| --- | --- |
| C=C[C@H]1[C@H]2CCCC[C@H]2O[C@@H]1CC | 0.0 |
| C=C[C@H]1[C@@H]2CCCC[C@H]2O[C@H]1CC | 4.6 |
| C=C[C@H]1[C@H]2CCCC[C@H]2O[C@H]1CC | 9.3 |
| C=C[C@H]1[C@H]2CCCC[C@@H]2O[C@H]1CC | 10.0 |

C9H15NO2 (±0.9 kJ/mol)

| isomer | enthalpy above the lowest of these (kJ/mol) |
| --- | --- |
| CO[C@]12CCC[C@H]1C[C@H]2C(N)=O | 0.0 |
| CO[C@]12CCC[C@H]1C[C@@H]2C(N)=O | 4.3 |
| CO[C@]12CCC[C@@H]1C[C@H]2C(N)=O | 99.0 |
| CO[C@]12CCC[C@@H]1C[C@@H]2C(N)=O | 101.1 |

C12H19N5O6S (±1.4 kJ/mol)

| isomer | enthalpy above the lowest of these (kJ/mol) |
| --- | --- |
| CS[C@H](O)[C@@H]1CO[C@]2(Oc3c[nH]cn3)OC[C@H]([N+](=O)[O-])C[C@]12NN | 0.0 |
| CS[C@H](O)[C@H]1CO[C@@]2(Oc3c[nH]cn3)OC[C@@H]([N+](=O)[O-])C[C@@]12NN | 4.5 |
| CS[C@H](O)[C@H]1CO[C@@]2(Oc3c[nH]cn3)OC[C@H]([N+](=O)[O-])C[C@@]12NN | 17.3 |
| CS[C@H](O)[C@H]1CO[C@@]2(Oc3c[nH]cn3)OC[C@@H]([N+](=O)[O-])C[C@]12NN | 25.9 |

C7H12NP (±1.7 kJ/mol)

| isomer | enthalpy above the lowest of these (kJ/mol) |
| --- | --- |
| CP(C)C1C=CNC=C1 | 0.0 |
| CP(C)[C@H]1CC[C@@H]1C#N | 9.9 |
| N#CCC[P@H]C1CCC1 | 51.9 |

C16H30N6OS (±4 kJ/mol)

| isomer | enthalpy above the lowest of these (kJ/mol) |
| --- | --- |
| CN[C@](CN)(CCc1nnno1)[C@H]1C[C@@H]2CC[C@@H](N(C)C)C[C@H]2S1 | 0.0 |
| CSC[C@](C)(C[C@@H](/N=C/C1CCC1)NC(C)(C)C)Nc1nnon1 | 118.2 |

C11H15F3N2O2S (±1.2 kJ/mol)

| isomer | enthalpy above the lowest of these (kJ/mol) |
| --- | --- |
| C=C[C@H]1S[C@@H]2CCCC[C@]2(OC(F)(F)F)N1C(N)=O | 0.0 |
| C=C[C@H]1S[C@H]2CCCC[C@]2(OC(F)(F)F)N1C(N)=O | 1.0 |
| C=C[C@H]1S[C@@H]2CCCC[C@@]2(OC(F)(F)F)N1C(N)=O | 3.0 |
| C=C[C@H]1S[C@H]2CCCC[C@@]2(OC(F)(F)F)N1C(N)=O | 4.7 |

C6H11NO2 (±0.8 kJ/mol)

| isomer | enthalpy above the lowest of these (kJ/mol) |
| --- | --- |
| CC[C@H]1N[C@@H]1CC(=O)O | 0.0 |
| CC[C@H]1N[C@H]1CC(=O)O | 4.8 |